Isomers (calculated, gas phase, 298.15 K, ±1.1 kJ/mol):

C3H10O2Si

isomer              ΔH relative to the lowest isomer listed (kJ/mol)
CO[C@@H](O)C[SiH3]  0
OCC([SiH3])CO       7

C6H9BN4O3

isomer                   ΔH relative to the lowest isomer listed (kJ/mol)
CNc1cnc(B(O)O)nc1/C=N/O  0
CNc1cnc(B(O)O)nc1/C=N\O  20